**Isomers (calculated, isolated molecules, 298.15 K)**

C7H8N2 (±0.19 kcal/mol):

isomer	enthalpy above the lowest of these (kcal/mol)
C#CC/C=C\CC=[N+]=[N-]	1.8
C#CC/C=C/CC=[N+]=[N-]	0.0

C7H8N2O2 (±0.2 kcal/mol):

isomer	enthalpy above the lowest of these (kcal/mol)
CC(=O)[C@H]1NC(=O)[C@H]1CC#N	0.7
CC(=O)[C@H]1NC(=O)[C@@H]1CC#N	0.0

C11H12FN (±0.2 kcal/mol):

isomer	enthalpy above the lowest of these (kcal/mol)
Nc1ccc(/C(=C/F)C2CC2)cc1	0.4
Nc1ccc(/C(=C\F)C2CC2)cc1	0.0

C9H17NO2 (±0.2 kcal/mol):

isomer	enthalpy above the lowest of these (kcal/mol)
C/N=C(/CC(C)(C)C)C(=O)OC	0.2
C/N=C(\CC(C)(C)C)C(=O)OC	0.0

C10H13NO2S (±0.6 kcal/mol):

isomer	enthalpy above the lowest of these (kcal/mol)
O=[N+]([O-])[C@@H]1CC[C@@H](c2cccs2)CC1	6.1
COc1ccc([C@H]2C[N@]2[S@@](C)=O)cc1	0.0

C11H10FNO2S (±0.3 kcal/mol):

isomer	enthalpy above the lowest of these (kcal/mol)
C=C[C@H](S/C=C/[N+](=O)[O-])c1ccc(F)cc1	0.6
C=C[C@H](S/C=C\[N+](=O)[O-])c1ccc(F)cc1	0.0

C6H10F2O (±0.4 kcal/mol):

isomer	enthalpy above the lowest of these (kcal/mol)
FC(F)COCC1CC1	34.7
FC(F)CCC[C@H]1CO1	27.6
OCC[C@H]1C[C@@H]1C(F)F	22.2
C=CC[C@H](CO)C(F)F	18.4
OCC/C=C/CC(F)F	16.3
O=CC[C@H](CF)CCF	14.9
C=C(C)C[C@H](O)C(F)F	13.1
FC(F)[C@H]1CCCOC1	6.5
FC(F)C1CCOCC1	5.4
CC[C@H](CC=O)C(F)F	4.7
CC[C@]1(F)C[C@H](F)CO1	0.7
CCCC(=O)CC(F)F	0.0

C6H10N2O (±0.19 kcal/mol):

isomer	enthalpy above the lowest of these (kcal/mol)
C=C/C(CC(N)=O)=N/C	1.1
C=C/C(CC(N)=O)=N\C	0.0